# Computed proton affinities (gas phase, 298.15 K, ±0.02 eV)

## CN(C)C1CN(S(C)(=O)=O)CCO1

ion formed,atom,proton affinity (eV)
C[NH+](C)C1CN(S(C)(=O)=O)CCO1,N,10.035
CN(C)C1CN(S(C)(=O)=[OH+])CCO1,O,8.579

## CC(=O)OCC(=O)C=CCN(C)C

ion formed,atom,proton affinity (eV)
CC(=O)OCC(=O)C=CC[NH+](C)C,N,10.401

## CNc1ccccc1OC(O)C=COC

ion formed,atom,proton affinity (eV)
C[NH2+]c1ccccc1OC(O)C=COC,N,10.014

## NCC1CC(F)CCC1=O

ion formed,atom,proton affinity (eV)
[NH3+]CC1CC(F)CCC1=O,N,9.784

## CCC(CC(C)C)=NO

ion formed,atom,proton affinity (eV)
CCC(CC(C)C)=[NH+]O,N,9.302

## C=COC(C=CS(C)(=O)=O)c1ccc(F)cc1

ion formed,atom,proton affinity (eV)
C=COC(C=CS(C)(=O)=[OH+])c1ccc(F)cc1,O,8.564
C=C[OH+]C(C=CS(C)(=O)=O)c1ccc(F)cc1,O,8.065

## COCC=C(O)CC1CCC1

ion formed,atom,proton affinity (eV)
C[OH+]CC=C(O)CC1CCC1,O,8.953

## CC(=O)OC=COCP(C)C

ion formed,atom,proton affinity (eV)
CC(=O)OC=COC[PH+](C)C,P,9.714
CC(=[OH+])OC=COCP(C)C,O,8.960
CC(=O)OC=C[OH+]CP(C)C,O,8.370
CC(=O)[OH+]C=COCP(C)C,O,7.988